# Calculated bond dissociation enthalpy by substituent (isolated molecules, 298.15 K, from a machine-learned potential, ±0.5 kcal/mol)

substituent: molecule; product; bond dissociation enthalpy (kcal/mol)
- chloro: COc1ccc(Cl)s1; COc1[c]cc(Cl)s1 + [H]; 116.2
- methoxycarbonyl: COC(=O)c1ccc(OC)s1; COC(=O)c1c[c]c(OC)s1 + [H]; 116.4
- vinyl: C=Cc1ccc(OC)s1; C=Cc1c[c]c(OC)s1 + [H]; 116.3
- mercapto: COc1ccc(S)s1; COc1[c]cc(S)s1 + [H]; 116.0
- dimethylamino: COc1ccc(N(C)C)s1; COc1[c]cc(N(C)C)s1 + [H]; 115.8
- hydroxy: COc1ccc(O)s1; COc1[c]cc(O)s1 + [H]; 116.1
- acetamido: COc1ccc(NC(C)=O)s1; COc1[c]cc(NC(C)=O)s1 + [H]; 116.2
- phenyl: COc1ccc(-c2ccccc2)s1; COc1[c]cc(-c2ccccc2)s1 + [H]; 116.1
- methylsulfonyl: COc1ccc(S(C)(=O)=O)s1; COc1[c]cc(S(C)(=O)=O)s1 + [H]; 116.5
- carbamoyl: COc1ccc(C(N)=O)s1; COc1[c]cc(C(N)=O)s1 + [H]; 116.1
- nitro: COc1ccc([N+](=O)[O-])s1; COc1[c]cc([N+](=O)[O-])s1 + [H]; 116.6
- aminomethyl: COc1ccc(CN)s1; COc1[c]cc(CN)s1 + [H]; 115.9
- methylthio: COc1ccc(SC)s1; COc1[c]cc(SC)s1 + [H]; 115.9
- H: 2-methoxythiophene (COc1cccs1); COc1[c]ccs1 + [H]; 116.2
- bromo: COc1ccc(Br)s1; COc1[c]cc(Br)s1 + [H]; 116.1
- ethynyl: C#Cc1ccc(OC)s1; C#Cc1c[c]c(OC)s1 + [H]; 116.4
- acetyl: COc1ccc(C(C)=O)s1; COc1[c]cc(C(C)=O)s1 + [H]; 116.0
- acetoxy: COc1ccc(OC(C)=O)s1; COc1[c]cc(OC(C)=O)s1 + [H]; 116.0
- methyl: COc1ccc(C)s1; COc1[c]cc(C)s1 + [H]; 116.0
- methoxy: COc1ccc(OC)s1; COc1[c]cc(OC)s1 + [H]; 115.9

- bromo: CN(C)CC(N)CBr; [CH2]N(C)C + N[CH]CBr; 70.0
- nitro: CN(C)CC(N)C[N+](=O)[O-]; [CH2]N(C)C + N[CH]C[N+](=O)[O-]; 72.8
- aminomethyl: CN(C)CC(N)CCN; [CH2]N(C)C + N[CH]CCN; 76.0
- amino: CN(C)CC(N)CN; [CH2]N(C)C + N[CH]CN; 74.0
- hydroxymethyl: CN(C)CC(N)CCO; [CH2]N(C)C + N[CH]CCO; 77.3
- H: CC(N)CN(C)C; C[CH]N + [CH2]N(C)C; 75.5
- acetoxy: CC(=O)OCC(N)CN(C)C; CC(=O)OC[CH]N + [CH2]N(C)C; 72.7
- trifluoromethyl: CN(C)CC(N)CC(F)(F)F; [CH2]N(C)C + N[CH]CC(F)(F)F; 75.1
- fluoro: CN(C)CC(N)CF; [CH2]N(C)C + N[CH]CF; 73.8
- carbamoyl: CN(C)CC(N)CC(N)=O; [CH2]N(C)C + N[CH]CC(N)=O; 74.9
- hydroxy: CN(C)CC(N)CO; [CH2]N(C)C + N[CH]CO; 77.4
- chloro: CN(C)CC(N)CCl; [CH2]N(C)C + N[CH]CCl; 73.0
- methoxy: COCC(N)CN(C)C; COC[CH]N + [CH2]N(C)C; 74.9
- cyano: CN(C)CC(N)CC#N; [CH2]N(C)C + N#CC[CH]N; 75.6
- methoxycarbonyl: COC(=O)CC(N)CN(C)C; COC(=O)C[CH]N + [CH2]N(C)C; 74.8
- phenyl: CN(C)CC(N)Cc1ccccc1; [CH2]N(C)C + N[CH]Cc1ccccc1; 75.2
- tert-butyl: CN(C)CC(N)CC(C)(C)C; [CH2]N(C)C + CC(C)(C)C[CH]N; 73.1
- methylthio: CSCC(N)CN(C)C; CSC[CH]N + [CH2]N(C)C; 72.8
- ethyl: CCCC(N)CN(C)C; CCC[CH]N + [CH2]N(C)C; 75.4
- isopropyl: CC(C)CC(N)CN(C)C; CC(C)C[CH]N + [CH2]N(C)C; 75.4